Calculated enthalpies of isomers (gas phase, 298.15 K):

**C17H13N5O (±0.014 eV)**

isomer: enthalpy above the lowest of these (eV)
C#Cc1cccc2cccc(CNc3nnncc3/C=N/O)c12: 0.000
C#Cc1cccc2cccc(CNc3nnncc3/C=N\O)c12: 0.262

**C7H16N2O (±0.02 eV)**

COCCC1NCCCN1: 0.000
CC1(C)CC[C@H](NN)CO1: 0.192
NCC1(NO)CCCCC1: 0.403
CN[C@H]1COC[C@H]1N(C)C: 0.462
CCCN(C)[C@]1(CO)CN1: 0.814

**C7H11ClO (±0.008 eV)**

C=C[C@H](Cl)O/C=C/CC: 0.000
C=C[C@H](Cl)O/C=C\CC: 0.002

**C13H15BO9 (±0.014 eV)**

CC(=O)C(=O)[C@]1(C(=O)Oc2c(CO)coc2B(O)O)CC[C@@H]1O: 0.000
CC(=O)C(=O)[C@]1(C(=O)Oc2c(CO)coc2B(O)O)CC[C@H]1O: 0.022

**C3H5NO3 (±0.007 eV)**

O=C(O)C/C=N\O: 0.000
O=C(O)C/C=N/O: 0.035

**C10H20O2 (±0.02 eV)**

CC(=O)O[C@H](CC(C)C)C(C)C: 0.000
CC(=O)OCC(C)(C)C(C)(C)C: 0.176
COC(=O)C(C)(C)CC(C)(C)C: 0.258
COC(=O)CC(C)(C)C(C)(C)C: 0.316
OCC[C@@H]1CC[C@@H](CCO)CC1: 0.791
CO[C@H]1CC[C@@H](C(C)C)[C@@H](O)C1: 0.906
COC[C@@H]1CC[C@@H](CCO)CC1: 1.165
COC[C@@H]1CC[C@@H](COC)CC1: 1.522

**C13H19N3O2S (±0.04 eV)**

NC(=O)COc1c(N)cccc1N[C@H]1CCCSC1: 0.000
CC(C)c1ncc(C(=O)O)c2c1[C@H](NN)S[C@@H](C)C2: 0.571
COc1cccc(NC(=O)CN)c1S[C@H]1CCNC1: 0.688
C=Cc1ncsc1C(=O)N[C@H]1C[C@@H]1OCN(C)CC: 2.468
CO[C@H]1CC[C@H]2CNO[C@H]2C[C@@H]1/N=C/c1cncs1: 3.224

**C17H16F2N2O3 (±0.015 eV)**

COC(=O)c1cc(CNc2ccccc2/C=N/O)cc(C(F)F)c1: 0.000
COC(=O)c1cc(CNc2ccccc2/C=N\O)cc(C(F)F)c1: 0.210